# Conformers of NC(=O)CCC(=O)[C@@H]1CO1, computed (gas phase, atoms numbered as in the SMILES, hydrogens last, from a machine-learned potential, ±0.1 kcal/mol)

{"conformer": "1", "shape": "H11-N1-C2-O3 -168°; N1-C2-C4-C5 -170°; C2-C4-C5-C6 67°; C4-C5-C6-O7 31°; C5-C6-C8-C9 54°", "delta_e_kcal_per_mol": 0.00}
{"conformer": "2", "shape": "H11-N1-C2-O3 12°; N1-C2-C4-C5 133°; C2-C4-C5-C6 -71°; C4-C5-C6-O7 4°; C5-C6-C8-C9 56°", "delta_e_kcal_per_mol": 2.01}
{"conformer": "3", "shape": "H11-N1-C2-O3 170°; N1-C2-C4-C5 -176°; C2-C4-C5-C6 -63°; C4-C5-C6-O7 -42°; C5-C6-C8-C9 130°", "delta_e_kcal_per_mol": 4.38}
{"conformer": "4", "shape": "H11-N1-C2-O3 9°; N1-C2-C4-C5 94°; C2-C4-C5-C6 -70°; C4-C5-C6-O7 116°; C5-C6-C8-C9 167°; hydrogen bond N1-H···O10 2.09 Å", "delta_e_kcal_per_mol": 4.93}